# Conformers, computed (gas phase, atoms numbered as in the SMILES, hydrogens last, from a machine-learned potential, ±0.4 kJ/mol)

## CC(C)(C)[C@H]1C[C@@H](Nc2ncccn2)[C@H]2CC[C@@H]21

| conformer | shape | relative energy (kJ/mol) |
| --- | --- | --- |
| 1 | C1-C2-C5-C6 -63°; C6-C7-N8-C9 -177°; C7-N8-C9-N10 10° | 0.00 |
| 2 | C1-C2-C5-C6 177°; C6-C7-N8-C9 -76°; C7-N8-C9-N10 6° | 1.86 |
| 3 | C1-C2-C5-C6 59°; C6-C7-N8-C9 -73°; C7-N8-C9-N10 2° | 1.99 |

## CC(C)(C)[C@H]1C[C@@H](O)CN1

| conformer | shape | relative energy (kJ/mol) |
| --- | --- | --- |
| 1 | C1-C2-C5-C6 -179°; C6-C7-O8-H24 67° | 0.00 |
| 2 | C1-C2-C5-C6 -65°; C6-C7-O8-H24 179° | 7.86 |
| 3 | C1-C2-C5-C6 -65°; C6-C7-O8-H24 -66° | 11.67 |
| 4 | C1-C2-C5-C6 -63°; C6-C7-O8-H24 -71° | 17.04 |

## CC(C)(C)[C@H]1C[C@](OC(F)(F)F)(C(F)(F)F)[C@H]1B(O)O

| conformer | shape | relative energy (kJ/mol) |
| --- | --- | --- |
| 1 | C1-C2-C5-C6 60°; C6-C7-O8-C9 -62°; C7-O8-C9-F10 -93°; C6-C7-C13-F14 -52°; C7-C17-B18-O19 -173°; hydrogen bond O20-H···O8 1.95 Å | 0.00 |
| 2 | C1-C2-C5-C6 180°; C6-C7-O8-C9 167°; C7-O8-C9-F10 92°; C6-C7-C13-F14 -166°; C7-C17-B18-O19 -157° | 20.77 |

## CC(C)(C)[C@H]1C[C@@](OC(F)(F)F)(C(F)(F)F)[C@H]1B(O)O

| conformer | shape | relative energy (kJ/mol) |
| --- | --- | --- |
| 1 | C1-C2-C5-C6 172°; C6-C7-O8-C9 -169°; C7-O8-C9-F10 -96°; C6-C7-C13-F14 177°; C7-C17-B18-O19 -21° | 0.00 |
| 2 | C1-C2-C5-C6 -52°; C6-C7-O8-C9 -12°; C7-O8-C9-F10 69°; C6-C7-C13-F14 -69°; C7-C17-B18-O19 34° | 14.89 |
| 3 | C1-C2-C5-C6 56°; C6-C7-O8-C9 -171°; C7-O8-C9-F10 30°; C6-C7-C13-F14 173°; C7-C17-B18-O19 3° | 16.56 |
| 4 | C1-C2-C5-C6 -65°; C6-C7-O8-C9 70°; C7-O8-C9-F10 -39°; C6-C7-C13-F14 57°; C7-C17-B18-O19 -3° | 20.64 |

## CC(C)(C)[C@H]1C[C@H](OC(F)(F)F)[C@H]2CCCCC[C@H]21

| conformer | shape | relative energy (kJ/mol) |
| --- | --- | --- |
| 1 | C1-C2-C5-C6 -166°; C6-C7-O8-C9 98°; C7-O8-C9-F10 -176° | 0.00 |
| 2 | C1-C2-C5-C6 -43°; C6-C7-O8-C9 149°; C7-O8-C9-F10 176° | 0.87 |
| 3 | C1-C2-C5-C6 64°; C6-C7-O8-C9 150°; C7-O8-C9-F10 -64° | 11.50 |

## CC(C)(C)[C@H]1C[C@H](OC(F)(F)F)[C@H]2CCCCC[C@@H]21

| conformer | shape | relative energy (kJ/mol) |
| --- | --- | --- |
| 1 | C1-C2-C5-C6 66°; C6-C7-O8-C9 95°; C7-O8-C9-F10 -57° | 0.00 |
| 2 | C1-C2-C5-C6 -76°; C6-C7-O8-C9 152°; C7-O8-C9-F10 55° | 7.76 |
| 3 | C1-C2-C5-C6 -176°; C6-C7-O8-C9 -35°; C7-O8-C9-F10 -50° | 13.58 |